# Calculated vibrations (gas phase, harmonic)

## CN(C)c1cccc(OP(=O)(O)O)c1, C8H12NO4P

Vibrational wavenumbers, cm⁻¹: 24, 46, 66, 81, 126, 136, 174, 180, 208, 233, 255, 285, 294, 348, 389, 412, 419, 453, 470, 495, 526, 550, 578, 644, 698, 708, 780, 840, 865, 879, 907, 956, 976, 979, 1010, 1029, 1053, 1062, 1086, 1105, 1134, 1155, 1185, 1192, 1242, 1272, 1327, 1337, 1355, 1387, 1450, 1478, 1491, 1498, 1505, 1520, 1536, 1546, 1631, 1660, 2986, 2992, 3089, 3093, 3137, 3146, 3191, 3224, 3229, 3240, 3860, 3864
Zero-point energy: 5.535 eV
Entropy at 298.15 K (vibrations below 60 cm^-1 counted as 60): 507.4 J/(mol K)
Rotational constants (GHz): 1.192, 0.365, 0.301

## N#CCc1cccc(OP(=O)(O)O)c1, C8H8NO4P

Vibrational wavenumbers, cm⁻¹: 17, 23, 51, 80, 126, 163, 192, 216, 240, 246, 309, 347, 354, 411, 418, 440, 448, 474, 517, 540, 605, 639, 700, 739, 800, 853, 884, 912, 923, 956, 967, 967, 999, 1010, 1021, 1054, 1061, 1109, 1172, 1187, 1244, 1268, 1304, 1332, 1342, 1350, 1471, 1480, 1531, 1643, 1658, 2303, 3058, 3098, 3193, 3200, 3206, 3220, 3856, 3860
Zero-point energy: 4.264 eV
Entropy at 298.15 K (vibrations below 60 cm^-1 counted as 60): 490.0 J/(mol K)
Rotational constants (GHz): 1.503, 0.306, 0.272

## NC(=O)c1cccc(OP(=O)(O)O)c1, C7H8NO5P

Vibrational wavenumbers, cm⁻¹: 27, 48, 62, 72, 148, 160, 197, 218, 242, 286, 330, 364, 378, 403, 417, 428, 457, 502, 511, 528, 574, 601, 634, 697, 719, 768, 823, 845, 911, 920, 941, 959, 996, 1006, 1021, 1054, 1060, 1087, 1109, 1143, 1175, 1245, 1308, 1328, 1346, 1389, 1465, 1527, 1630, 1640, 1657, 1758, 3198, 3215, 3220, 3221, 3600, 3731, 3856, 3862
Zero-point energy: 4.278 eV
Entropy at 298.15 K (vibrations below 60 cm^-1 counted as 60): 489.1 J/(mol K)
Rotational constants (GHz): 1.217, 0.365, 0.301

## Nc1ccc(-c2cccc(OP(=O)(O)O)c2)cc1, C12H12NO4P

Vibrational wavenumbers, cm⁻¹: 21, 41, 47, 67, 74, 116, 143, 187, 207, 239, 250, 283, 303, 314, 326, 373, 400, 415, 418, 443, 456, 496, 513, 529, 561, 578, 622, 634, 657, 699, 707, 741, 802, 815, 831, 846, 851, 907, 910, 916, 955, 960, 977, 987, 991, 1019, 1032, 1054, 1060, 1067, 1093, 1104, 1148, 1180, 1204, 1215, 1288, 1310, 1318, 1328, 1330, 1344, 1362, 1446, 1482, 1521, 1566, 1622, 1637, 1654, 1656, 1674, 3171, 3171, 3185, 3188, 3192, 3201, 3214, 3218, 3568, 3671, 3857, 3861
Zero-point energy: 6.188 eV
Entropy at 298.15 K (vibrations below 60 cm^-1 counted as 60): 546.9 J/(mol K)
Rotational constants (GHz): 0.800, 0.182, 0.155

## Nc1cccc(OP(=O)(O)O)c1, C6H8NO4P

Vibrational wavenumbers, cm⁻¹: 24, 52, 96, 146, 200, 223, 236, 272, 297, 308, 375, 413, 428, 455, 475, 522, 532, 562, 603, 651, 698, 729, 788, 870, 878, 888, 938, 959, 980, 1012, 1017, 1054, 1062, 1085, 1134, 1175, 1201, 1318, 1330, 1338, 1352, 1501, 1536, 1647, 1655, 1672, 3180, 3198, 3200, 3225, 3572, 3676, 3858, 3861
Zero-point energy: 3.996 eV
Entropy at 298.15 K (vibrations below 60 cm^-1 counted as 60): 448.9 J/(mol K)
Rotational constants (GHz): 1.754, 0.513, 0.438

## O=P(O)(O)Oc1cccc(C(F)(F)F)c1, C7H6F3O4P

Vibrational wavenumbers, cm⁻¹: 11, 16, 45, 95, 126, 147, 184, 217, 237, 277, 307, 330, 352, 393, 420, 430, 455, 481, 515, 528, 585, 592, 660, 670, 711, 750, 813, 830, 909, 914, 938, 960, 994, 1004, 1021, 1053, 1061, 1089, 1115, 1180, 1187, 1212, 1240, 1304, 1334, 1347, 1361, 1486, 1529, 1642, 1666, 3202, 3219, 3221, 3224, 3853, 3858
Zero-point energy: 3.676 eV
Entropy at 298.15 K (vibrations below 60 cm^-1 counted as 60): 495.8 J/(mol K)
Rotational constants (GHz): 1.241, 0.261, 0.237